**Conformers, computed (gas phase, atoms numbered as in the SMILES, hydrogens last, ±0.4 kJ/mol)**

**CCOc1c(NB(O)O)cc(S)c(NO)c1Sc1cc(F)ncn1**

conformer: shape | energy above the lowest (kJ/mol)
1: C1-C2-O3-C4 178°; C2-O3-C4-C5 84°; C4-C5-N6-B7 43°; C5-N6-B7-O8 -17°; N6-B7-O8-H31 -11° | 0.00
2: C1-C2-O3-C4 -177°; C2-O3-C4-C5 -98°; C4-C5-N6-B7 -153°; C5-N6-B7-O8 -178°; N6-B7-O8-H31 -176° | 6.86
3: C1-C2-O3-C4 73°; C2-O3-C4-C5 -108°; C4-C5-N6-B7 179°; C5-N6-B7-O8 -1°; N6-B7-O8-H31 179° | 9.87
4: C1-C2-O3-C4 -178°; C2-O3-C4-C5 84°; C4-C5-N6-B7 57°; C5-N6-B7-O8 8°; N6-B7-O8-H31 -171° | 24.75
5: C1-C2-O3-C4 153°; C2-O3-C4-C5 -117°; C4-C5-N6-B7 64°; C5-N6-B7-O8 -170°; N6-B7-O8-H31 -175° | 36.31

**CS(=O)(=O)COC(=O)/C=C/S**

1: C1-S2-C5-O6 68°; S2-C5-O6-C7 -97°; C5-O6-C7-O8 1°; O6-C7-C9-C10 179°; C9-C10-S11-H19 0° | 0.00
2: C1-S2-C5-O6 -68°; S2-C5-O6-C7 97°; C5-O6-C7-O8 -1°; O6-C7-C9-C10 -180°; C9-C10-S11-H19 -180° | 1.25
3: C1-S2-C5-O6 104°; S2-C5-O6-C7 -78°; C5-O6-C7-O8 -3°; O6-C7-C9-C10 179°; C9-C10-S11-H19 -1° | 1.41
4: C1-S2-C5-O6 68°; S2-C5-O6-C7 -98°; C5-O6-C7-O8 -1°; O6-C7-C9-C10 -5°; C9-C10-S11-H19 0° | 1.46

19
CS(=O)(=O)COC(=O)/C=C/S conformer 1, 0.00 kJ/mol
C 2.1891 -0.8225 0.8085
S 1.1315 -2.2229 0.6391
O 1.2291 -2.6999 -0.7061
O 1.3529 -3.1041 1.7474
C -0.5267 -1.5839 0.8946
O -0.9459 -0.7302 -0.1485
C -0.7944 0.6026 0.0753
O -0.3201 1.0541 1.0880
C -1.2764 1.3640 -1.0809
C -1.2231 2.7018 -1.0429
S -1.7188 3.8133 -2.2728
H 1.9945 -0.1229 0.0014
H 2.0257 -0.3617 1.7775
H 3.1983 -1.2213 0.7299
H -0.5587 -1.0912 1.8629
H -1.1559 -2.4704 0.8766
H -1.6556 0.8106 -1.9272
H -0.8298 3.1859 -0.1571
H -2.1156 2.8985 -3.1657

19
CS(=O)(=O)COC(=O)/C=C/S conformer 2, 1.25 kJ/mol
C 1.3144 -0.8467 -1.8945
S 0.5078 -2.2691 -1.2360
O 0.0238 -3.0692 -2.3220
O 1.3498 -2.8362 -0.2282
C -0.9734 -1.6363 -0.4434
O -0.6859 -0.8539 0.6955
C -0.6628 0.4911 0.5034
O -0.8533 1.0098 -0.5689
C -0.3708 1.1761 1.7657
C -0.3162 2.5141 1.7744
S 0.0246 3.4388 3.2026
H 0.6368 -0.3232 -2.5614
H 1.6389 -0.2066 -1.0799
H 2.1738 -1.2369 -2.4356
H -1.4964 -2.5306 -0.1132
H -1.5507 -1.0856 -1.1815
H -0.2082 0.5709 2.6452
H -0.4911 3.0547 0.8540
H -0.0614 4.6387 2.6239

19
CS(=O)(=O)COC(=O)/C=C/S conformer 3, 1.41 kJ/mol
C -2.7065 -0.8092 0.0624
S -1.3645 -1.8183 0.6003
O -0.8308 -1.2658 1.8080
O -1.7984 -3.1842 0.5382
C -0.0877 -1.6775 -0.6828
O 0.9793 -0.8404 -0.3084
C 0.7415 0.4895 -0.4019
O -0.2962 0.9382 -0.8261
C 1.9013 1.2520 0.0653
C 1.8539 2.5896 0.0328
S 3.0803 3.7005 0.5387
H -2.3705 0.2179 -0.0233
H -3.0769 -1.1919 -0.8844
H -3.4648 -0.9192 0.8348
H -0.5599 -1.3556 -1.6093
H 0.3154 -2.6816 -0.7693
H 2.7529 0.6989 0.4320
H 0.9604 3.0732 -0.3430
H 3.9712 2.7840 0.9359

19
CS(=O)(=O)COC(=O)/C=C/S conformer 4, 1.46 kJ/mol
C -0.1375 0.0261 2.4954
S 0.4594 1.5327 1.8011
O -0.6649 2.3050 1.3681
O 1.4369 2.0936 2.6861
C 1.3880 1.0295 0.3502
O 0.5534 0.5090 -0.6604
C 0.4577 -0.8480 -0.7170
O 1.0570 -1.5814 0.0296
C -0.4548 -1.3030 -1.7672
C -1.1908 -0.4565 -2.5015
S -2.3212 -0.8683 -3.7474
H -0.8412 -0.4347 1.8088
H -0.6409 0.3179 3.4146
H 0.7005 -0.6324 2.7019
H 1.8293 1.9529 -0.0171
H 2.1504 0.3183 0.6574
H -0.5081 -2.3752 -1.8869
H -1.1145 0.6100 -2.3362
H -2.1588 -2.1954 -3.6793